# Computed vibrations (isolated molecules, harmonic)

## CN(C)C[P@](C)c1ncn[nH]1, C6H13N4P

Vibrational wavenumbers, cm⁻¹: 46, 86, 93, 141, 149, 150, 174, 244, 258, 268, 318, 341, 390, 408, 450, 463, 655, 717, 724, 739, 794, 852, 895, 903, 914, 932, 976, 1028, 1056, 1067, 1104, 1124, 1159, 1195, 1198, 1255, 1282, 1298, 1300, 1324, 1337, 1374, 1445, 1457, 1462, 1468, 1472, 1484, 1493, 1506, 1508, 1520, 1536, 2937, 2960, 2964, 3040, 3064, 3082, 3090, 3127, 3132, 3138, 3144, 3269, 3548
Zero-point energy: 125.8 kcal/mol
Entropy at 298.15 K (vibrations below 60 cm^-1 counted as 60): 454.1 J/(mol K)
Rotational constants (GHz): 1.373, 0.738, 0.548

## CN(C)C[P@](C)n1nnc(C(C)(C)C)n1, C9H20N5P

Vibrational wavenumbers, cm⁻¹: 20, 24, 44, 62, 107, 120, 149, 169, 187, 199, 225, 231, 250, 262, 281, 282, 292, 304, 322, 348, 358, 388, 431, 449, 458, 481, 517, 619, 673, 708, 720, 794, 838, 855, 864, 899, 922, 954, 961, 970, 1020, 1053, 1058, 1073, 1075, 1082, 1124, 1152, 1181, 1187, 1212, 1248, 1251, 1260, 1288, 1293, 1326, 1326, 1357, 1393, 1399, 1409, 1430, 1444, 1446, 1463, 1474, 1478, 1484, 1490, 1491, 1495, 1502, 1507, 1508, 1509, 1512, 1527, 1552, 2963, 2967, 3017, 3032, 3034, 3038, 3039, 3074, 3074, 3083, 3108, 3110, 3118, 3120, 3122, 3122, 3125, 3129, 3130, 3140
Zero-point energy: 187.8 kcal/mol
Entropy at 298.15 K (vibrations below 60 cm^-1 counted as 60): 559.7 J/(mol K)
Rotational constants (GHz): 0.929, 0.323, 0.292

## CN(C)C[P@](CC#N)c1cc(O)ncc1Br, C10H13BrN3OP

Vibrational wavenumbers, cm⁻¹: 28, 46, 55, 67, 78, 98, 126, 146, 177, 180, 212, 246, 255, 275, 312, 320, 332, 367, 382, 400, 419, 444, 466, 481, 494, 512, 626, 639, 696, 714, 742, 752, 802, 855, 877, 884, 928, 944, 958, 1039, 1060, 1070, 1123, 1144, 1169, 1190, 1193, 1202, 1215, 1252, 1288, 1294, 1304, 1343, 1345, 1434, 1446, 1452, 1455, 1484, 1484, 1495, 1504, 1509, 1519, 1589, 1638, 2290, 2953, 2959, 3010, 3050, 3075, 3080, 3087, 3121, 3127, 3137, 3195, 3227, 3788
Zero-point energy: 139.6 kcal/mol
Entropy at 298.15 K (vibrations below 60 cm^-1 counted as 60): 562.6 J/(mol K)
Rotational constants (GHz): 0.432, 0.290, 0.229

## CN(C)CS(=O)(=O)c1ccnc2c(B(O)O)cccc12, C12H15BN2O4S

Vibrational wavenumbers, cm⁻¹: 24, 39, 54, 59, 81, 123, 144, 158, 178, 184, 204, 241, 244, 264, 272, 282, 324, 333, 353, 368, 405, 427, 452, 471, 494, 513, 524, 541, 558, 566, 600, 609, 644, 711, 762, 794, 810, 827, 835, 856, 865, 869, 882, 931, 965, 990, 1012, 1020, 1056, 1063, 1074, 1086, 1102, 1126, 1151, 1158, 1185, 1193, 1196, 1220, 1238, 1261, 1302, 1321, 1322, 1347, 1368, 1378, 1390, 1414, 1431, 1446, 1450, 1460, 1482, 1497, 1500, 1505, 1516, 1521, 1537, 1618, 1629, 1642, 2960, 2964, 2986, 3084, 3096, 3110, 3130, 3153, 3177, 3188, 3202, 3220, 3225, 3558, 3859
Zero-point energy: 171.5 kcal/mol
Entropy at 298.15 K (vibrations below 60 cm^-1 counted as 60): 579.4 J/(mol K)
Rotational constants (GHz): 0.597, 0.190, 0.183

## CN(C)CSc1ccc(SC[C@H]2CC[C@H](O)C2)cc1, C15H23NOS2

Vibrational wavenumbers, cm⁻¹: 2, 13, 23, 29, 42, 49, 73, 108, 114, 133, 170, 198, 222, 242, 252, 276, 284, 299, 336, 345, 365, 388, 395, 398, 416, 429, 442, 480, 526, 552, 615, 638, 647, 729, 737, 759, 769, 777, 818, 840, 842, 851, 872, 885, 924, 949, 956, 972, 989, 996, 1034, 1041, 1068, 1074, 1080, 1090, 1106, 1114, 1120, 1126, 1129, 1149, 1171, 1184, 1195, 1200, 1213, 1246, 1263, 1285, 1289, 1291, 1294, 1314, 1318, 1338, 1342, 1359, 1364, 1369, 1395, 1411, 1420, 1442, 1452, 1462, 1476, 1480, 1486, 1486, 1498, 1510, 1510, 1512, 1525, 1590, 1621, 2976, 2980, 3026, 3032, 3037, 3042, 3056, 3067, 3068, 3078, 3079, 3089, 3091, 3110, 3122, 3122, 3124, 3135, 3179, 3185, 3195, 3200, 3842
Zero-point energy: 225.1 kcal/mol
Entropy at 298.15 K (vibrations below 60 cm^-1 counted as 60): 623.7 J/(mol K)
Rotational constants (GHz): 0.661, 0.123, 0.116

## CN(C)CSc1ccccc1, C9H13NS

Vibrational wavenumbers, cm⁻¹: 32, 52, 77, 152, 188, 238, 253, 278, 296, 397, 408, 417, 434, 480, 505, 623, 650, 705, 712, 757, 841, 856, 920, 932, 988, 1004, 1016, 1045, 1074, 1079, 1094, 1120, 1120, 1170, 1173, 1184, 1196, 1290, 1304, 1336, 1346, 1364, 1441, 1451, 1473, 1476, 1486, 1499, 1510, 1513, 1525, 1621, 1632, 2976, 2981, 3066, 3078, 3079, 3122, 3124, 3133, 3178, 3183, 3192, 3198, 3209
Zero-point energy: 127.6 kcal/mol
Entropy at 298.15 K (vibrations below 60 cm^-1 counted as 60): 437.5 J/(mol K)
Rotational constants (GHz): 1.964, 0.562, 0.539